**Proton affinities of COC(=O)N1C=CCC1 (calculated, gas phase, 298.15 K, from a machine-learned potential, ±0.02 eV)**

| ion formed | atom | proton affinity (eV) |
| --- | --- | --- |
| COC(=[OH+])N1C=CCC1 | O | 9.108 |
| C[OH+]C(=O)N1C=CCC1 | O | 7.892 |